Relaxed molecules, computed positions (Å). Atoms in the order of the SMILES, hydrogens last

atom x y z
O1 -0.508 -1.938 -1.692
N2 -1.641 -1.610 -1.454
O3 -2.620 -2.279 -1.303
O4 -1.906 -0.226 -1.336
C5 -0.712 0.572 -1.366
C6 0.096 0.448 -0.107
C7 -0.522 0.370 1.136
C8 0.273 0.283 2.271
N9 1.609 0.280 2.246
C10 2.188 0.357 1.047
C11 1.483 0.436 -0.148
H12 -1.120 1.576 -1.472
H13 -0.121 0.328 -2.245
H14 -1.600 0.366 1.221
H15 -0.183 0.217 3.250
H16 3.270 0.345 1.040
H17 2.012 0.475 -1.091

Bonds of each atom but hydrogen, with their lengths:
O1: N2 1.203
N2: O1 1.203, O3 1.195, O4 1.414
O3: N2 1.195
O4: N2 1.414, C5 1.436
C5: O4 1.436, C6 1.501, H12 1.089, H13 1.087
C6: C5 1.501, C7 1.390, C11 1.388
C7: C6 1.390, C8 1.388, H14 1.081
C8: C7 1.388, N9 1.336, H15 1.082
N9: C8 1.336, C10 1.334
C10: N9 1.334, C11 1.390, H16 1.082
C11: C6 1.388, C10 1.390, H17 1.082

Double bond: O1=N2
Aromatic bonds: C6:C7, C6:C11, C7:C8, C8:N9, N9:C10, C10:C11

SMILES: O=[N+]([O-])OCc1ccncc1


atom x y z
C1 -0.566 -2.940 -2.032
O2 -0.565 -1.745 -1.238
C3 0.636 -1.373 -0.818
O4 1.664 -1.957 -1.059
C5 0.603 -0.120 0.009
C6 1.798 0.376 0.507
C7 1.720 1.538 1.265
N8 0.565 2.152 1.508
C9 -0.514 1.581 0.977
C10 -1.839 2.257 1.234
F11 -1.816 3.517 0.740
F12 -2.061 2.346 2.566
N13 -0.569 0.478 0.239
H14 0.055 -2.805 -2.912
H15 -1.601 -3.098 -2.309
H16 -0.189 -3.776 -1.449
H17 2.729 -0.129 0.305
H18 2.607 1.989 1.691
H19 -2.657 1.709 0.773

Bonds of each atom but hydrogen, with their lengths:
C1: O2 1.435, H14 1.085, H15 1.083, H16 1.087
O2: C1 1.435, C3 1.326
C3: O2 1.326, O4 1.207, C5 1.502
O4: C3 1.207
C5: C3 1.502, C6 1.386, N13 1.336
C6: C5 1.386, C7 1.390, H17 1.078
C7: C6 1.390, N8 1.330, H18 1.082
N8: C7 1.330, C9 1.331
C9: N8 1.331, C10 1.510, N13 1.328
C10: C9 1.510, F11 1.354, F12 1.353, H19 1.087
F11: C10 1.354
F12: C10 1.353
N13: C5 1.336, C9 1.328

Double bond: C3=O4
Aromatic bonds: C5:C6, C5:N13, C6:C7, C7:N8, N8:C9, C9:N13

SMILES: COC(=O)c1ccnc(C(F)F)n1


atom x y z
C1 -0.415 4.554 0.422
Si2 -0.590 2.708 0.524
C3 0.852 1.960 1.447
C4 -2.212 2.250 1.333
C5 -0.578 2.102 -1.311
O6 -0.490 2.956 -2.189
C7 -0.657 0.680 -1.718
C8 -0.783 -0.331 -0.852
C9 -0.843 -1.777 -1.248
O10 -2.037 -2.373 -0.762
C11 0.332 -2.523 -0.663
C12 1.600 -2.326 -1.210
C13 2.712 -2.963 -0.680
C14 2.533 -3.797 0.409
F15 3.604 -4.420 0.928
C16 1.292 -4.014 0.977
C17 0.186 -3.367 0.433
H18 -1.235 4.991 -0.146
H19 -0.410 4.998 1.420
H20 0.513 4.827 -0.079
H21 0.910 2.380 2.452
H22 1.793 2.183 0.940
H23 0.776 0.877 1.544
H24 -3.054 2.628 0.753
H25 -2.267 2.695 2.328
H26 -2.337 1.173 1.444
H27 -0.601 0.497 -2.788
H28 -0.845 -0.149 0.216
H29 -0.799 -1.849 -2.340
H30 -2.777 -1.871 -1.110
H31 1.720 -1.666 -2.060
H32 3.700 -2.826 -1.094
H33 1.200 -4.679 1.823
H34 -0.795 -3.529 0.853

Bonds of each atom but hydrogen, with their lengths:
C1: Si2 1.857, H18 1.089, H19 1.092, H20 1.089
Si2: C1 1.857, C3 1.868, C4 1.870, C5 1.933
C3: Si2 1.868, H21 1.091, H22 1.092, H23 1.090
C4: Si2 1.870, H24 1.090, H25 1.091, H26 1.090
C5: Si2 1.933, O6 1.228, C7 1.481
O6: C5 1.228
C7: C5 1.481, C8 1.337, H27 1.087
C8: C7 1.337, C9 1.500, H28 1.085
C9: C8 1.500, O10 1.420, C11 1.510, H29 1.095
O10: C9 1.420, H30 0.960
C11: C9 1.510, C12 1.395, C17 1.391
C12: C11 1.395, C13 1.387, H31 1.083
C13: C12 1.387, C14 1.383, H32 1.080
C14: C13 1.383, F15 1.343, C16 1.382
F15: C14 1.343
C16: C14 1.382, C17 1.392, H33 1.080
C17: C11 1.391, C16 1.392, H34 1.079

Double bonds: C5=O6, C7=C8
Aromatic bonds: C11:C12, C11:C17, C12:C13, C13:C14, C14:C16, C16:C17

C9 [C@H]: H29, O10, C11 anticlockwise seen from C8
C7=C8 E: C5 and C9 on opposite sides

SMILES: C[Si](C)(C)C(=O)/C=C/[C@H](O)c1ccc(F)cc1


atom x y z
N1 -2.939 -2.977 -1.802
C2 -1.864 -2.218 -1.327
C3 -1.148 -2.630 -0.201
C4 -0.043 -1.913 0.235
C5 0.383 -0.768 -0.439
C6 1.552 0.040 0.069
N7 2.653 -0.858 0.427
C8 1.176 0.851 1.309
C9 0.090 1.857 1.048
C10 0.014 3.100 1.883
C11 0.454 3.184 0.445
C12 -0.332 -0.366 -1.563
C13 -1.443 -1.076 -2.006
H14 -3.398 -3.523 -1.092
H15 -3.608 -2.448 -2.337
H16 -1.459 -3.521 0.331
H17 0.508 -2.247 1.104
H18 1.826 0.752 -0.721
H19 2.946 -1.389 -0.384
H20 3.452 -0.321 0.738
H21 0.879 0.156 2.098
H22 2.068 1.378 1.666
H23 -0.857 1.439 0.733
H24 -0.960 3.489 2.137
H25 0.769 3.236 2.645
H26 -0.223 3.631 -0.267
H27 1.501 3.370 0.256
H28 -0.021 0.520 -2.101
H29 -1.979 -0.749 -2.887

Bonds of each atom but hydrogen, with their lengths:
N1: C2 1.399, H14 1.006, H15 1.007
C2: N1 1.399, C3 1.397, C13 1.394
C3: C2 1.397, C4 1.388, H16 1.083
C4: C3 1.388, C5 1.395, H17 1.082
C5: C4 1.395, C6 1.509, C12 1.391
C6: C5 1.509, N7 1.465, C8 1.529, H18 1.098
N7: C6 1.465, H19 1.013, H20 1.012
C8: C6 1.529, C9 1.503, H21 1.093, H22 1.096
C9: C8 1.503, C10 1.499, C11 1.502, H23 1.082
C10: C9 1.499, C11 1.506, H24 1.079, H25 1.081
C11: C9 1.502, C10 1.506, H26 1.079, H27 1.080
C12: C5 1.391, C13 1.391, H28 1.082
C13: C2 1.394, C12 1.391, H29 1.082

Aromatic bonds: C2:C3, C2:C13, C3:C4, C4:C5, C5:C12, C12:C13

C6 [C@H]: H18, N7, C8 anticlockwise seen from C5

SMILES: Nc1ccc([C@H](N)CC2CC2)cc1